Bond strengths, computed (isolated molecules, 298.15 K, machine-learned potential, ±0.6 kcal/mol):

NC(O)CC1CCC1

bond: radicals formed, bond dissociation enthalpy (kcal/mol)
O-H: NC([O])CC1CCC1 + [H], 105.8
N-H: [NH]C(O)CC1CCC1 + [H], 101.6
C-H: NC(O)CC1[CH]CC1 + [H], 100.7
C-H: NC(O)CC1C[CH]C1 + [H], 100.2
C-H: NC(O)[CH]C1CCC1 + [H], 99.6
C-H: NC(O)C[C]1CCC1 + [H], 97.5
C-O: N[CH]CC1CCC1 + [OH], 94.5
C-H: N[C](O)CC1CCC1 + [H], 94.4
C-C: [CH2]C(N)O + [CH]1CCC1, 91.0
C-N: [NH2] + O[CH]CC1CCC1, 88.7
C-C: N[CH]O + [CH2]C1CCC1, 85.7

Clc1c[nH]cn1

C-H: Clc1[c][nH]cn1 + [H], 122.1
C-H: Clc1c[nH][c]n1 + [H], 117.6
C-Cl: [Cl] + [c]1c[nH]cn1, 99.9
N-H: ClC1=C[N]C=N1 + [H], 93.0

C=CCC1NC(=O)NC1=O

N-H: C=CCC1NC(=O)[N]C1=O + [H], 119.8
C-H: [CH]=CCC1NC(=O)NC1=O + [H], 111.1
C-H: C=[C]CC1NC(=O)NC1=O + [H], 108.5
N-H: C=CCC1[N]C(=O)NC1=O + [H], 107.6
C-C: [CH]=C + [CH2]C1NC(=O)NC1=O, 102.5
C-H: C=C[CH]C1NC(=O)NC1=O + [H], 88.5
C-H: C=CC[C]1NC(=O)NC1=O + [H], 83.1
C-C: [CH2]C=C + O=C1[CH]NC(=O)N1, 62.6

O=CC=Cn1nnnc1OC(F)(F)F

C-F: O=CC=Cn1nnnc1O[C](F)F + [F], 127.0
C-H: O=C[C]=Cn1nnnc1OC(F)(F)F + [H], 115.4
C-H: O=CC=[C]n1nnnc1OC(F)(F)F + [H], 113.9
C-O: O=CC=Cn1[c]nnn1 + [O]C(F)(F)F, 113.9
C-N: [CH]=CC=O + FC(F)(F)OC1=NN=N[N]1, 103.8
C-C: [CH]=O + [CH]=Cn1nnnc1OC(F)(F)F, 98.1
C-H: O=[C]C=Cn1nnnc1OC(F)(F)F + [H], 90.5
C-O: [O]c1nnnn1C=CC=O + F[C](F)F, 76.6

C#Cc1cccc(S(=O)(=O)NCC(N)=O)c1

C-C: [C]#C + NC(=O)CNS(=O)(=O)c1c[c]ccc1, 140.0
C-H: [C]#Cc1cccc(S(=O)(=O)NCC(N)=O)c1 + [H], 131.7
C-H: C#Cc1cc[c]c(S(=O)(=O)NCC(N)=O)c1 + [H], 115.1
C-H: C#Cc1[c]c(S(=O)(=O)NCC(N)=O)ccc1 + [H], 115.0
C-H: C#Cc1[c]ccc(S(=O)(=O)NCC(N)=O)c1 + [H], 114.3
C-H: C#Cc1c[c]cc(S(=O)(=O)NCC(N)=O)c1 + [H], 113.5
N-H: C#Cc1cccc(S(=O)(=O)NCC([NH])=O)c1 + [H], 113.1
N-H: C#Cc1cccc(S(=O)(=O)[N]CC(N)=O)c1 + [H], 102.6
C-N: C#Cc1cccc(S(=O)(=O)NC[C]=O)c1 + [NH2], 101.1
C-N: C#Cc1cccc(S([NH])(=O)=O)c1 + [CH2]C(N)=O, 87.6
C-H: C#Cc1cccc(S(=O)(=O)N[CH]C(N)=O)c1 + [H], 86.9
C-S: C#Cc1c[c]ccc1 + NC(=O)CN[S](=O)=O, 85.6
C-C: C#Cc1cccc(S(=O)(=O)N[CH2])c1 + N[C]=O, 83.9
N-S: C#Cc1cccc([S](=O)=O)c1 + [NH]CC(N)=O, 73.6

FC(F)c1cccc2ccccc12

C-H: FC(F)c1c[c]cc2ccccc12 + [H], 113.4
C-H: FC(F)c1cc[c]c2ccccc12 + [H], 113.2
C-H: FC(F)c1cccc2[c]cccc12 + [H], 113.2
C-H: FC(F)c1[c]ccc2ccccc12 + [H], 113.1
C-H: FC(F)c1cccc2c[c]ccc12 + [H], 112.9
C-H: FC(F)c1cccc2cc[c]cc12 + [H], 112.8
C-H: FC(F)c1cccc2ccc[c]c12 + [H], 112.5
C-F: [F] + F[CH]c1cccc2ccccc12, 106.6
C-C: F[CH]F + [c]1cccc2ccccc12, 105.6
C-H: F[C](F)c1cccc2ccccc12 + [H], 93.2

NC(=O)c1ncccc1C(F)(F)F

C-F: NC(=O)c1ncccc1[C](F)F + [F], 118.4
N-H: [NH]C(=O)c1ncccc1C(F)(F)F + [H], 115.6
C-H: NC(=O)c1nc[c]cc1C(F)(F)F + [H], 114.4
C-H: NC(=O)c1ncc[c]c1C(F)(F)F + [H], 113.5
C-H: NC(=O)c1n[c]ccc1C(F)(F)F + [H], 108.5
C-C: NC(=O)c1[c]cccn1 + F[C](F)F, 105.0
C-N: [NH2] + O=[C]c1ncccc1C(F)(F)F, 102.1
C-C: N[C]=O + FC(F)(F)c1[c]nccc1, 93.7

NCNC(=O)C(N)c1ccccc1

C-H: NCNC(=O)C(N)c1cc[c]cc1 + [H], 112.9
C-H: NCNC(=O)C(N)c1c[c]ccc1 + [H], 112.5
C-H: NCNC(=O)C(N)c1[c]cccc1 + [H], 112.2
N-H: NC[N]C(=O)C(N)c1ccccc1 + [H], 109.8
N-H: [NH]CNC(=O)C(N)c1ccccc1 + [H], 101.9
N-H: [NH]C(C(=O)NCN)c1ccccc1 + [H], 101.0
C-N: [NH]CN + NC([C]=O)c1ccccc1, 99.4
C-N: [CH2]N + [NH]C(=O)C(N)c1ccccc1, 93.9
C-H: N[CH]NC(=O)C(N)c1ccccc1 + [H], 93.3
C-C: N[CH]C(=O)NCN + [c]1ccccc1, 89.7
C-N: [NH2] + [CH2]NC(=O)C(N)c1ccccc1, 82.4
C-H: NCNC(=O)[C](N)c1ccccc1 + [H], 77.3
C-N: NCNC(=O)[CH]c1ccccc1 + [NH2], 75.6
C-C: NCN[C]=O + N[CH]c1ccccc1, 70.3